Geometry (computed, isolated molecules, Å, at the energy minimum)

CC(=O)N[C@]1(S)CCO[C@H](C)[C@H]1N, C8H16N2O2S

Rotational constants (GHz): 1.170, 0.485, 0.444

29
CC(=O)N[C@]1(S)CCO[C@H](C)[C@H]1N C8H16N2O2S
H -1.057 1.574 1.641
H 3.703 0.500 1.752
H -1.156 -2.050 -2.477
H -2.511 2.747 -0.663
H -1.929 -1.489 1.112
H -3.172 1.853 -2.032
C -0.416 0.893 -0.170
H -1.522 2.476 -2.112
C -2.271 2.037 -1.452
H 0.292 1.244 -0.929
C -1.215 -1.452 -1.571
N -0.381 1.839 0.934
H -2.498 0.327 -0.174
C -1.761 0.733 -0.883
O -1.619 -0.157 -1.979
C 2.398 -1.135 1.141
H -1.988 -1.895 -0.932
C 0.130 -1.439 -0.869
N 1.461 -0.194 0.811
O 2.279 -2.320 0.895
C 0.136 -0.464 0.306
H 3.550 -0.844 2.898
H 0.406 -2.434 -0.532
C 3.615 -0.581 1.843
H 0.893 -1.098 -1.573
H 4.500 -1.058 1.432
S -0.819 -1.115 1.757
H -0.597 2.773 0.619
H 1.550 0.730 1.209

CC(=O)N[C@]1(S)CCO[C@H](C)[C@@H]1N, C8H16N2O2S

Rotational constants (GHz): 1.232, 0.485, 0.445

29
CC(=O)N[C@]1(S)CCO[C@H](C)[C@@H]1N C8H16N2O2S
C -0.065 0.170 2.167
C 0.521 0.166 -0.284
S 2.081 1.088 0.007
H 1.959 -1.346 1.635
C 0.594 0.251 -2.762
N -1.831 0.242 0.390
O 1.736 -0.183 -2.840
H -2.521 0.797 0.875
H -0.465 1.759 0.765
H -1.104 1.691 3.278
N -0.029 0.490 -1.584
H 1.526 -1.676 -0.784
H 0.940 0.550 2.385
H 0.207 1.521 -4.412
H -1.022 0.669 -1.571
H -0.079 -0.186 -4.728
H -1.260 0.754 -3.785
H -0.200 -1.838 -0.465
C 0.990 -1.736 1.309
H -1.999 0.169 3.112
H 2.653 0.633 -1.118
C -1.012 0.605 3.261
C -0.203 0.604 -3.993
H -1.973 -0.720 0.678
C 0.719 -1.348 -0.131
C -0.486 0.667 0.778
H -0.639 0.272 4.226
O -0.032 -1.249 2.171
H 0.992 -2.818 1.421

C=C(C)c1ccc(Cc2ccccc2)[nH]1, C14H15N

Rotational constants (GHz): 1.108, 0.345, 0.298

30
C=C(C)c1ccc(Cc2ccccc2)[nH]1 C14H15N
C 1.481 0.305 0.408
C -1.260 -0.540 2.655
C 1.892 1.012 1.514
H -1.074 2.221 -3.643
H 2.786 1.610 1.577
H -0.563 -2.002 -4.129
H 1.209 -1.980 -2.406
C -1.515 -0.068 4.058
H 2.668 -0.801 -0.981
C -2.111 -1.374 2.039
H 0.679 2.232 -1.905
C -0.577 1.299 -3.373
H -1.572 1.020 4.096
H -3.004 -1.718 2.540
C 1.068 0.127 -2.042
C 0.705 -1.060 -2.674
C 0.413 1.307 -2.401
H -2.448 -0.479 4.435
H -1.709 0.100 -4.753
H -0.246 -0.842 0.080
C 2.101 0.133 -0.943
N 0.314 -0.328 0.735
H -1.947 -1.738 1.034
C -0.935 0.107 -3.998
H -0.707 -0.377 4.722
H 0.948 1.204 3.533
H 2.813 0.944 -1.097
C -0.293 -1.073 -3.647
C 0.931 0.796 2.537
C -0.048 -0.035 2.029

COc1ccc(C(=O)/C=C\[C@H](O)B(O)O)cc1, C11H13BO5

Rotational constants (GHz): 1.559, 0.167, 0.156

30
COc1ccc(C(=O)/C=C\[C@H](O)B(O)O)cc1 C11H13BO5
H -1.170 -2.359 0.327
C -2.381 1.157 1.389
C 1.064 0.719 -1.217
H 2.019 -2.059 -2.009
B 3.690 -1.175 -2.299
C -4.713 1.327 2.910
C -2.661 -1.247 1.387
H -0.676 1.889 0.340
H 3.210 -0.693 -0.220
C -1.521 -1.382 0.627
H 0.420 1.544 -1.486
H 4.952 -1.741 -3.665
H -5.615 1.136 3.481
H 5.332 0.353 -1.479
O 4.667 0.624 -0.841
C 0.437 -0.452 -0.580
C -3.099 0.027 1.772
C -0.791 -0.254 0.223
O 2.779 -2.113 -2.616
C 2.383 0.837 -1.441
O 4.870 -1.076 -2.979
C -1.234 1.006 0.615
H 2.740 1.754 -1.896
H -3.237 -2.106 1.700
O -4.227 0.056 2.516
O 0.910 -1.581 -0.704
H -3.987 1.848 3.536
H -2.694 2.145 1.685
C 3.484 -0.124 -1.116
H -4.953 1.940 2.040

CS(=O)(=O)[C@H]1C=C1C(F)(F)F, C5H5F3O2S

Rotational constants (GHz): 2.012, 0.585, 0.549

16
CS(=O)(=O)[C@H]1C=C1C(F)(F)F C5H5F3O2S
C 1.975 0.345 -1.129
O -0.231 -0.132 2.159
F 1.784 0.258 -2.448
F 3.095 1.025 -0.919
F 2.147 -0.896 -0.668
H -1.489 -2.500 1.170
O -2.577 0.110 1.350
H -1.391 1.022 -0.963
C -1.126 -1.823 0.400
H 0.392 2.894 0.728
H -0.096 -2.054 0.144
S -1.200 -0.207 1.106
C -0.638 0.867 -0.196
C 0.311 1.960 0.209
H -1.776 -1.860 -0.470
C 0.818 0.991 -0.473

C[S@](=O)/C=C/C=N, C4H7NOS

Rotational constants (GHz): 5.753, 1.019, 0.938

14
C[S@](=O)/C=C/C=N C4H7NOS
H 2.188 1.533 -1.137
H -3.969 -0.162 1.186
H 0.290 1.346 0.734
C 2.161 0.466 -1.354
S 1.865 -0.450 0.168
N -3.141 -0.695 0.931
H -2.152 1.132 1.136
H 3.124 0.136 -1.734
C -2.114 0.063 0.909
O 1.627 -1.857 -0.214
H 1.366 0.224 -2.056
C -0.803 -0.481 0.568
C 0.289 0.285 0.510
H -0.730 -1.541 0.355